**Bond dissociation enthalpies, calculated (gas phase, 298.15 K, ±2 kJ/mol)**

Cc1cscc1-c1ccccc1

bond	radicals formed	bond dissociation enthalpy (kJ/mol)
C-C	[CH3] (methyl radical) + [c]1cscc1-c1ccccc1	439.6
C-C	Cc1[c]csc1 + [c]1ccccc1 (phenyl radical)	501.4
C-H	[CH2]c1cscc1-c1ccccc1 + [H] (hydrogen atom)	376.1
C-H	Cc1[c]scc1-c1ccccc1 + [H] (hydrogen atom)	491.6
C-H	Cc1cs[c]c1-c1ccccc1 + [H] (hydrogen atom)	492.7
C-H	Cc1cscc1-c1[c]cccc1 + [H] (hydrogen atom)	472.4
C-H	Cc1cscc1-c1c[c]ccc1 + [H] (hydrogen atom)	470.8
C-H	Cc1cscc1-c1cc[c]cc1 + [H] (hydrogen atom)	472.3

Cc1cscc1C(=O)O

bond	radicals formed	bond dissociation enthalpy (kJ/mol)
C-C	[CH3] (methyl radical) + O=C(O)c1[c]csc1	451.2
C-C	Cc1[c]csc1 + O=[C]O	459.6
C-O	Cc1cscc1[C]=O + [OH] (hydroxyl radical)	455.7
C-H	[CH2]c1cscc1C(=O)O + [H] (hydrogen atom)	380.4
C-H	Cc1[c]scc1C(=O)O + [H] (hydrogen atom)	494.7
C-H	Cc1cs[c]c1C(=O)O + [H] (hydrogen atom)	496.6
O-H	Cc1cscc1C([O])=O + [H] (hydrogen atom)	459.3

Cc1cscc1CO

bond	radicals formed	bond dissociation enthalpy (kJ/mol)
C-C	[CH3] (methyl radical) + OCc1[c]csc1	448.4
C-C	Cc1[c]csc1 + [CH2]O	428.3
C-O	[CH2]c1cscc1C + [OH] (hydroxyl radical)	341.8
C-H	[CH2]c1cscc1CO + [H] (hydrogen atom)	377.7
C-H	Cc1[c]scc1CO + [H] (hydrogen atom)	492.0
C-H	Cc1cs[c]c1CO + [H] (hydrogen atom)	491.7
C-H	Cc1cscc1[CH]O + [H] (hydrogen atom)	352.9
O-H	Cc1cscc1C[O] + [H] (hydrogen atom)	443.9